A distorted molecule: calculated positions (Å) and forces (kcal/mol/Å, ±0.2); atoms in the order of the SMILES, hydrogens last

C=C[C@H]1C=C[C@@H](c2ccc(C(F)(F)F)cc2)C=C1

Energy above the relaxed shape: 6.4 kcal/mol

atom	x (Å)	y (Å)	z (Å)	Fx (kcal/mol/Å)	Fy (kcal/mol/Å)	Fz (kcal/mol/Å)
C1	-1.377	2.501	4.081	-0.1	-0.3	-0.6
C2	-0.974	1.833	3.001	0.3	0.1	0.3
C3	0.464	1.503	2.693	-0.3	0.5	0.4
C4	0.661	0.015	2.647	0.4	-0.6	-0.7
C5	1.129	-0.647	1.589	0.0	0.9	-0.2
C6	1.525	0.009	0.295	0.0	0.2	0.5
C7	0.747	-0.581	-0.866	-0.4	0.2	0.5
C8	-0.644	-0.464	-0.906	0.2	-0.1	0.1
C9	-1.370	-1.001	-1.956	0.4	-0.8	-0.7
C10	-0.707	-1.669	-2.982	9.3	2.8	-0.9
C11	-1.484	-2.212	-4.142	93.5	29.3	-19.0
F12	-0.896	-3.286	-4.682	13.8	-7.5	-7.3
F13	-2.626	-2.542	-3.821	-125.2	-35.9	37.2
F14	-1.607	-1.306	-5.125	7.5	10.8	-11.3
C15	0.675	-1.793	-2.958	0.5	0.6	0.5
C16	1.395	-1.249	-1.900	1.0	-0.4	-0.2
C17	1.354	1.501	0.350	0.1	-0.5	-0.1
C18	0.887	2.160	1.410	0.2	0.6	-0.4
H19	-0.668	2.853	4.818	0.3	0.1	0.2
H20	-2.422	2.713	4.253	-0.2	0.1	0.2
H21	-1.703	1.489	2.274	-0.1	-0.1	-0.2
H22	1.068	1.911	3.512	-0.2	0.0	0.0
H23	0.389	-0.533	3.540	-0.1	-0.2	0.4
H24	1.232	-1.724	1.632	0.0	-0.4	0.0
H25	2.582	-0.211	0.106	0.0	0.0	0.0
H26	-1.154	0.051	-0.103	-0.1	0.1	0.2
H27	-2.447	-0.912	-1.978	-0.2	0.4	0.1
H28	1.185	-2.316	-3.755	-0.4	0.4	0.5
H29	2.472	-1.348	-1.880	-0.1	0.0	0.2
H30	1.626	2.049	-0.544	0.0	0.1	-0.1
H31	0.787	3.238	1.366	-0.1	-0.3	0.2